Calculated geometry and vibrations (isolated molecules, Å, at the energy minimum)

C[Si](C)(C)[C@@H]1CCC[C@@H](Cl)C[C@@H]1/C=N\O, C11H22ClNOSi

37
C[Si](C)(C)[C@@H]1CCC[C@@H](Cl)C[C@@H]1/C=N\O C11H22ClNOSi
H 1.458 -1.173 1.127
C 0.058 2.689 1.398
H -1.858 -0.643 -2.642
C -1.303 -0.106 1.468
H -0.300 2.434 2.395
H 2.089 2.974 1.934
H 2.497 -0.289 0.050
H 2.360 -1.481 -2.512
H -1.059 -1.915 -3.557
C -0.884 -1.047 -2.919
H -0.367 -0.295 -3.518
C 1.526 2.307 1.282
H -1.886 2.457 0.561
C -0.797 -2.805 -0.422
C 0.435 0.025 -0.378
H 2.360 -2.588 -1.140
H -0.252 -3.090 0.480
H -0.590 2.536 -0.625
Cl -0.083 4.485 1.313
C -0.882 0.583 0.201
C -0.874 2.118 0.343
H -1.686 0.393 -0.517
C 1.575 -0.205 0.629
H -4.235 0.350 1.575
H -0.944 -3.709 -1.016
H 2.804 0.777 2.075
H 0.784 0.777 -1.097
H -1.780 -2.445 -0.117
H 1.876 2.491 0.264
C 1.779 0.862 1.712
N -2.488 -0.173 1.941
O -3.405 0.501 1.116
H -0.580 -0.629 2.081
Si 0.128 -1.524 -1.421
H 1.145 0.651 2.577
C 1.768 -2.228 -1.981
H 1.611 -3.068 -2.660

Frequencies (harmonic, cm-1): 30, 43, 50, 97, 105, 142, 147, 159, 168, 175, 187, 188, 193, 214, 225, 237, 262, 282, 292, 334, 345, 392, 420, 450, 487, 556, 602, 642, 674, 678, 699, 701, 731, 753, 765, 794, 821, 853, 858, 861, 872, 886, 897, 908, 920, 936, 980, 1034, 1062, 1087, 1107, 1140, 1160, 1174, 1218, 1226, 1261, 1274, 1288, 1290, 1296, 1297, 1301, 1325, 1344, 1352, 1360, 1381, 1391, 1397, 1404, 1415, 1458, 1459, 1461, 1472, 1472, 1477, 1487, 1494, 1501, 1509, 1699, 2992, 3009, 3024, 3025, 3026, 3029, 3031, 3040, 3043, 3056, 3073, 3080, 3098, 3104, 3106, 3108, 3108, 3111, 3111, 3112, 3183, 3842
Zero-point energy: 833.8 kJ/mol
Entropy at 298.15 K (vibrations below 60 cm^-1 counted as 60): 576.7 J/(mol K)
Rotational constants (GHz): 0.644, 0.304, 0.256

Cc1ccc([C@@H](O)CBr)cc1, C9H11BrO

22
Cc1ccc([C@@H](O)CBr)cc1 C9H11BrO
H 0.295 -2.075 -0.502
H 0.162 -1.192 -3.677
C 0.180 1.272 -0.066
C -1.700 -0.126 -2.350
H 0.134 0.928 -2.669
H 0.708 -1.975 1.930
H 0.457 2.289 1.800
C 0.319 -1.122 0.006
C -0.192 -0.004 -2.197
C 0.612 0.164 2.043
H -2.059 -1.055 -1.917
Br -2.197 -0.173 -4.237
H 0.470 1.112 3.967
H 1.985 0.261 3.690
C 0.909 0.225 3.514
H -2.218 0.725 -1.921
O 0.470 -1.111 -2.769
H 0.041 2.190 -0.625
C 0.129 0.048 -0.726
C 0.417 1.328 1.302
H 0.519 -0.651 4.030
C 0.559 -1.059 1.373

Frequencies (harmonic, cm-1): 24, 37, 60, 86, 170, 182, 214, 304, 348, 385, 400, 412, 486, 525, 559, 649, 657, 730, 780, 828, 844, 858, 877, 965, 990, 1007, 1018, 1040, 1065, 1116, 1130, 1182, 1198, 1220, 1240, 1244, 1253, 1328, 1346, 1374, 1418, 1423, 1445, 1467, 1497, 1502, 1556, 1626, 1666, 3017, 3040, 3102, 3106, 3128, 3163, 3173, 3178, 3182, 3206, 3791
Zero-point energy: 471.5 kJ/mol
Entropy at 298.15 K (vibrations below 60 cm^-1 counted as 60): 451.1 J/(mol K)
Rotational constants (GHz): 2.751, 0.282, 0.272